# Calculated conformers of NCC(=O)NC[N+](=O)[O-] (isolated molecules, atoms numbered as in the SMILES, hydrogens last, machine-learned potential, ±0.1 kcal/mol)

conformer	shape	relative energy (kcal/mol)
1	H10-N1-C2-C3 158°; N1-C2-C3-O4 159°; C2-C3-N5-C6 168°; C3-N5-C6-N7 -80°; N5-C6-N7-O8 -3°; hydrogen bond N5-H···N1 2.15 Å	0.00
2	H10-N1-C2-C3 91°; N1-C2-C3-O4 -170°; C2-C3-N5-C6 168°; C3-N5-C6-N7 -79°; N5-C6-N7-O8 177°	0.34
3	H10-N1-C2-C3 60°; N1-C2-C3-O4 2°; C2-C3-N5-C6 169°; C3-N5-C6-N7 -77°; N5-C6-N7-O8 -8°	2.50